Calculated reaction thermochemistry (gas phase, 298.15 K, ±2 kJ/mol):

reaction: reaction enthalpy (kJ/mol) | Gibbs energy of reaction (kJ/mol) | log10 K
- O=C(NCF)OCCO + O (water) ⇌ NCF + O=C(O)OCCO: 14.7 | 7.8 | -1.4
- O=C(NCF)OCCO ⇌ O=CCOC(=O)NCF + [H][H] (hydrogen): 85.9 | 48.2 | -8.4
- O=C(NCF)OCCO + O (water) ⇌ O=C(O)NCF + OCCO (ethylene glycol): 11.3 | 3.4 | -0.6
- O=C(NCF)OCCO + ClCl (chlorine) ⇌ O=C(NCF)OC(Cl)CO + Cl (hydrogen chloride): -128.3 | -127.0 | 22.3
- C=CN(CCO)C(=O)O + [H][H] (hydrogen) ⇌ CCN(CCO)C(=O)O: -114.6 | -80.6 | 14.1
- C=CN(CCO)C(=O)O + C=CC=C (1,3-butadiene) ⇌ O=C(O)N(CCO)C1CC=CCC1: -152.9 | -91.2 | 16.0
- C=CN(CCO)C(=O)O + C (methane) ⇌ C=CN(CC)C(=O)O + CO (methanol): 25.6 | 15.5 | -2.7
- C=CN(CCO)C(=O)O + ClCl (chlorine) ⇌ C=CN(C(=O)O)C(Cl)CO + Cl (hydrogen chloride): -111.5 | -110.2 | 19.3
- CN(C)c1ccns1 + ClCl (chlorine) ⇌ CN(C)c1cc(Cl)ns1 + Cl (hydrogen chloride): -125.5 | -123.7 | 21.7
- CN(C)c1ccns1 + O[N+](=O)[O-] (nitric acid) ⇌ CN(C)c1cc([N+](=O)[O-])ns1 + O (water): -116.1 | -111.4 | 19.5
- CN(C)c1ccns1 + ClCl (chlorine) ⇌ CN(CCl)c1ccns1 + Cl (hydrogen chloride): -131.3 | -128.5 | 22.5
- CN(C)c1ccns1 + ClCl (chlorine) ⇌ CN(C)c1sncc1Cl + Cl (hydrogen chloride): -105.2 | -102.4 | 17.9
- [N-]=[N+]=CC(F)F + ClCl (chlorine) ⇌ [N-]=[N+]=CC(F)(F)Cl + Cl (hydrogen chloride): -117.2 | -113.6 | 19.9
- [N-]=[N+]=CC(F)F + O (water) ⇌ OCC(F)F + N#N (nitrogen): -247.5 | -242.9 | 42.5
- [N-]=[N+]=CC(F)F + C (methane) ⇌ C=[N+]=[N-] (diazomethane) + CC(F)F: -3.9 | -8.0 | 1.4
- [N-]=[N+]=CC(F)F + C (methane) ⇌ CC=[N+]=[N-] + FCF: 28.3 | 19.6 | -3.4
- CN(C)CC=CS + O (water) ⇌ CN(C)CC(O)CS: -48.3 | -1.6 | 0.3
- CN(C)CC=CS + ClCl (chlorine) ⇌ CN(CCl)CC=CS + Cl (hydrogen chloride): -141.4 | -141.7 | 24.8
- CN(C)CC=CS + Br (hydrogen bromide) ⇌ CN(C)CC(Br)CS: -66.8 | -23.2 | 4.1
- CN(C)CC=CS + Cl (hydrogen chloride) ⇌ CN(C)CCC(S)Cl: -50.6 | -7.5 | 1.3
- NCN1C=CC=CC1 + Cl (hydrogen chloride) ⇌ NCN1C=CC(Cl)CC1: -62.3 | -16.7 | 2.9
- NCN1C=CC=CC1 + [H][H] (hydrogen) ⇌ NCN1CC=CCC1: -88.2 | -49.8 | 8.7
- NCN1C=CC=CC1 + Br (hydrogen bromide) ⇌ NCN1C=CCC(Br)C1: -64.0 | -18.5 | 3.2
- NCN1C=CC=CC1 + Br (hydrogen bromide) ⇌ NCN1C=CC(Br)CC1: -73.2 | -27.2 | 4.8
- O=C(O)C1(F)CCCC1 + CN (methylamine) ⇌ CNC(=O)C1(F)CCCC1 + O (water): -46.2 | -43.7 | 7.6
- O=C(O)C1(F)CCCC1 ⇌ FC1CCCC1 (fluorocyclopentane) + O=C=O (carbon dioxide): -27.5 | -74.2 | 13.0
- O=C(O)C1(F)CCCC1 + C (methane) ⇌ CC1(F)CCCC1 + O=CO (formic acid): 18.8 | 9.4 | -1.6
- O=C(O)C1(F)CCCC1 + ClCl (chlorine) ⇌ O=C(O)C1(F)CCCC1Cl + Cl (hydrogen chloride): -117.4 | -115.1 | 20.2